# Tautomers, computed (isolated molecules, 298.15 K, ±0.6 kcal/mol)

tautomer A: tautomer B; ΔH (A to B) (kcal/mol); ΔG (A to B) (kcal/mol)
CC(=O)NCNC(=O)OCc1ccccc1: CC(O)=NCN=C(O)OCc1ccccc1; 32.3; 33.1
CC(=O)NCNC(=O)OCc1ccccc1: CC(=O)NCN=C(O)OCc1ccccc1; 16.9; 17.6
CC(=O)NCNC(=O)OCc1ccccc1: C=C(O)NCN=C(O)OCc1ccccc1; 45.4; 46.7
CC(=O)NCNC(=O)OCc1ccccc1: C=C(O)NCNC(=O)OCc1ccccc1; 26.9; 27.8
CC(=O)OCC(O)=CCC#N: CC(=O)OC=C(O)CCC#N; 1.4; 0.9
CC(=O)OCC(O)=CCC#N: C=C(O)OCC(=O)CCC#N; 19.3; 20.4
CC(=O)OCC(O)=CCC#N: C=C(O)OCC(O)=CCC#N; 29.1; 28.9
CC(=O)OCC(O)=CCC#N: CC(=O)OCC(=O)CCC#N; -7.5; -8.2
O=C(O)Cc1cc(Cc2ccccc2)on1: O=C(O)C=C1C=C(Cc2ccccc2)ON1; 16.1; 17.0
O=C(O)Cc1cc(Cc2ccccc2)on1: OC(O)=Cc1cc(Cc2ccccc2)on1; 12.6; 13.4
O=C(O)Cc1cc(Cc2ccccc2)on1: O=C(O)CC1=CC(=Cc2ccccc2)ON1; 22.9; 23.3
O=C(O)Cc1cc(Cc2ccccc2)on1: OC(O)=CC1=CC(=Cc2ccccc2)ON1; 39.8; 40.7
CSCOC(=O)C(C)N: CSCOC(O)=C(C)N; 23.6; 23.7
CSCOC(=O)C(C)N: C=C(N)C(O)OCSC; 22.5; 22.9
CSCOC(=O)C(C)N: CSCOC(O)C(C)=N; 17.7; 17.7
CC(=O)OCOC(=O)CC(F)(F)F: CC(=O)OCOC(O)=CC(F)(F)F; 21.1; 21.8
CC(=O)OCOC(=O)CC(F)(F)F: C=C(O)OCOC(O)=CC(F)(F)F; 49.6; 50.2
CC(=O)OCOC(=O)CC(F)(F)F: C=C(O)OCOC(=O)CC(F)(F)F; 25.4; 26.0
CCc1ccc2c(C=O)c[nH]c2c1: CCc1ccc2c(c1)N=CC2=CO; 15.6; 15.5
CCc1ccc2c(C=O)c[nH]c2c1: CCc1ccc2c(c1)N=CC2C=O; 16.5; 16.0